## Reaction enthalpies from bond strengths, computed (gas phase, 298.15 K, bond dissociation enthalpies in kJ/mol, ±1.9 kJ/mol)

COc1coc(Cl)n1 + hydrogen ([H][H]) -> COc1cocn1 + hydrogen chloride (Cl); broken C-Cl in COc1coc(Cl)n1 416.4, H-H in hydrogen ([H][H]) 435.4; formed C-H in COc1cocn1 497.4, Cl-H in hydrogen chloride (Cl) 431.1; ΔH 851.8 - 928.5 = -76.7 kJ/mol